**Bond lengths and angles (computed, gas phase, atoms numbered as in the SMILES, hydrogens last)**

O=C(OCCCO)OCc1ccccc1:

| bond | length (Å) |
| --- | --- |
| O1=C2 | 1.210 |
| C2-O3 | 1.325 |
| O3-C4 | 1.444 |
| C4-C5 | 1.513 |
| C5-C6 | 1.522 |
| C6-O7 | 1.412 |
| C2-O8 | 1.328 |
| O8-C9 | 1.447 |
| C9-C10 | 1.499 |
| C10:C11 | 1.395 |
| C11:C12 | 1.389 |
| C12:C13 | 1.392 |
| C13:C14 | 1.390 |
| C14:C15 | 1.391 |
| C15:C10 | 1.393 |

| angle | value (degrees) |
| --- | --- |
| O1-C2-O3 | 126.4 |
| O1-C2-O8 | 125.3 |
| O3-C2-O8 | 108.2 |
| C2-O3-C4 | 116.4 |
| O3-C4-C5 | 111.4 |
| C4-C5-C6 | 114.0 |
| C5-C6-O7 | 112.5 |
| C2-O8-C9 | 114.9 |
| O8-C9-C10 | 111.5 |
| C9-C10-C11 | 119.9 |
| C9-C10-C15 | 120.7 |
| C11-C10-C15 | 119.4 |
| C10-C11-C12 | 120.4 |
| C11-C12-C13 | 119.9 |

O=C(OCCCO)OCc1ccco1:

| bond | length (Å) |
| --- | --- |
| O1=C2 | 1.210 |
| C2-O3 | 1.324 |
| O3-C4 | 1.445 |
| C4-C5 | 1.513 |
| C5-C6 | 1.522 |
| C6-O7 | 1.412 |
| C2-O8 | 1.329 |
| O8-C9 | 1.446 |
| C9-C10 | 1.478 |
| C10:C11 | 1.357 |
| C11:C12 | 1.430 |
| C12:C13 | 1.356 |
| C13:O14 | 1.357 |
| O14:C10 | 1.365 |

| angle | value (degrees) |
| --- | --- |
| O1-C2-O3 | 126.5 |
| O1-C2-O8 | 125.2 |
| O3-C2-O8 | 108.2 |
| C2-O3-C4 | 116.4 |
| O3-C4-C5 | 111.3 |
| C4-C5-C6 | 113.9 |
| C5-C6-O7 | 112.5 |
| C2-O8-C9 | 114.5 |
| O8-C9-C10 | 112.2 |
| C9-C10-C11 | 133.2 |
| C9-C10-O14 | 116.6 |
| C11-C10-O14 | 110.2 |
| C10-C11-C12 | 106.3 |
| C11-C12-C13 | 106.0 |

O=C(OCCCO)OCc1cccs1:

| bond | length (Å) |
| --- | --- |
| O1=C2 | 1.210 |
| C2-O3 | 1.324 |
| O3-C4 | 1.445 |
| C4-C5 | 1.513 |
| C5-C6 | 1.522 |
| C6-O7 | 1.412 |
| C2-O8 | 1.329 |
| O8-C9 | 1.446 |
| C9-C10 | 1.484 |
| C10:C11 | 1.367 |
| C11:C12 | 1.421 |
| C12:C13 | 1.366 |
| C13:S14 | 1.710 |
| S14:C10 | 1.718 |

| angle | value (degrees) |
| --- | --- |
| O1-C2-O3 | 126.7 |
| O1-C2-O8 | 124.9 |
| O3-C2-O8 | 108.4 |
| C2-O3-C4 | 116.4 |
| O3-C4-C5 | 111.5 |
| C4-C5-C6 | 114.1 |
| C5-C6-O7 | 112.5 |
| C2-O8-C9 | 113.9 |
| O8-C9-C10 | 108.2 |
| C9-C10-C11 | 127.3 |
| C9-C10-S14 | 121.7 |
| C11-C10-S14 | 111.1 |
| C10-C11-C12 | 112.9 |
| C11-C12-C13 | 112.2 |

O=C(OCCCl)OCC(F)(F)F:

| bond | length (Å) |
| --- | --- |
| O1=C2 | 1.199 |
| C2-O3 | 1.328 |
| O3-C4 | 1.437 |
| C4-C5 | 1.512 |
| C5-Cl6 | 1.779 |
| C2-O7 | 1.344 |
| O7-C8 | 1.416 |
| C8-C9 | 1.512 |
| C9-F10 | 1.333 |
| C9-F11 | 1.332 |
| C9-F12 | 1.335 |

| angle | value (degrees) |
| --- | --- |
| O1-C2-O3 | 126.8 |
| O1-C2-O7 | 126.1 |
| O3-C2-O7 | 107.1 |
| C2-O3-C4 | 114.7 |
| O3-C4-C5 | 109.8 |
| C4-C5-Cl6 | 108.4 |
| C2-O7-C8 | 115.2 |
| O7-C8-C9 | 109.5 |
| C8-C9-F10 | 111.7 |
| C8-C9-F11 | 111.8 |
| C8-C9-F12 | 109.4 |
| F10-C9-F11 | 107.6 |
| F10-C9-F12 | 108.2 |
| F11-C9-F12 | 107.9 |